Electron affinities of radicals (calculated, isolated molecules, 298.15 K, ±0.6 kcal/mol)

radical: anion | electron affinity (kcal/mol)
N#CC1(C(F)(F)F)CN(C=NO)C([S])(C(=O)O)C1: N#CC1(C(F)(F)F)CN(C=NO)C([S-])(C(=O)O)C1 | 81.7
Cc1nccc(C([O])=O)n1: Cc1nccc(C(=O)[O-])n1 | 88.3